Calculated geometry (isolated molecules, Å, at the energy minimum):

32
C15H14O3
C -1.033 -1.763 -2.682
H 1.656 1.797 -1.276
H -0.857 0.653 -0.138
C -0.145 -1.593 -3.738
C -0.954 0.827 2.001
H 1.692 3.524 -0.924
O 1.960 1.676 1.674
C -1.217 0.162 3.196
H 1.132 -1.374 -0.094
H -2.081 -1.962 -2.851
C -1.050 0.144 0.796
H 3.089 2.492 -0.499
C -1.368 -1.209 0.796
C 1.654 -1.256 -2.180
H 2.699 -1.069 -1.978
C -1.574 -1.181 3.179
C 1.408 2.247 0.771
H -0.509 -1.659 -4.753
H -1.777 -1.696 4.107
O -1.481 -1.921 -0.376
H 1.887 -1.203 -4.315
O 0.127 2.673 0.834
H -1.465 2.918 2.024
H -1.129 0.688 4.137
C -1.641 -1.879 1.979
C -0.566 -1.678 -1.376
C -0.579 2.286 2.019
H -1.892 -2.929 1.946
C 1.199 -1.335 -3.493
C 0.778 -1.431 -1.114
C 2.008 2.548 -0.568
H 0.028 2.504 2.895

Structure: CC(=O)OCc1cccc(Oc2ccccc2)c1

32
C15H15NO
C 3.570 3.854 0.617
H 4.541 3.743 0.134
H 1.314 0.233 -1.269
H -2.471 -3.375 -2.235
H -0.538 -2.508 -1.064
C 1.710 0.694 -0.374
H 2.464 2.413 -1.399
C 0.858 -1.296 0.919
C 1.561 0.042 0.852
C -3.083 -2.583 -1.826
H -3.058 0.073 0.253
C 2.356 1.918 -0.442
H 3.091 2.336 2.829
H -1.152 -0.472 1.132
H 0.893 -1.641 1.960
H 3.734 4.280 1.605
C -1.144 -1.811 -0.499
O 1.474 -2.255 0.072
C -0.579 -1.161 0.522
C -3.403 -0.681 -0.439
C -4.716 -0.648 -0.883
H -4.839 -3.166 -2.915
H 2.992 4.567 0.030
H 1.957 0.148 2.955
C -2.545 -1.679 -0.911
C -4.414 -2.466 -2.208
H 2.419 -2.216 0.233
C 2.863 2.532 0.708
H -5.388 0.122 -0.526
C 2.065 0.644 1.998
N -5.237 -1.520 -1.754
C 2.706 1.879 1.926

Structure: Cc1ccc([C@H](O)/C=C/c2ccncc2)cc1